Reaction thermochemistry (computed, gas phase, 298.15 K, ±0.6 kcal/mol)

reaction	type	ΔH (kcal/mol)
C#CC(O)CC(O)N(C)C ⇌ C#CC(O)C=CN(C)C + O (water)	reverse of the addition of water to the C=C bond	12.4
C=CC(O)C=CN(C)C ⇌ C#CC(O)C=CN(C)C + [H][H] (hydrogen)	reverse of the hydrogenation of the C#C bond to C=C	42.5
C#CC(O)C1CC=CCC1N(C)C ⇌ C#CC(O)C=CN(C)C + C=CC=C (1,3-butadiene)	reverse of the Diels-Alder reaction with 1,3-butadiene	37.5
C#CC(O)(Cl)C=CN(C)C + Cl (hydrogen chloride) ⇌ C#CC(O)C=CN(C)C + ClCl (chlorine)	reverse of the chlorination of a saturated carbon	31.2
C#CC(O)CC(Br)N(C)C ⇌ C#CC(O)C=CN(C)C + Br (hydrogen bromide)	reverse of the addition of hydrogen bromide to the C=C bond	19.2
C#CC(O)C(Br)C(Br)N(C)C ⇌ C#CC(O)C=CN(C)C + BrBr (bromine)	reverse of the addition of bromine to the C=C bond	28.2
C#CC(O)C(O)CN(C)C ⇌ C#CC(O)C=CN(C)C + O (water)	reverse of the addition of water to the C=C bond	9.5
C#CC(O)C=CN(C)CCl + Cl (hydrogen chloride) ⇌ C#CC(O)C=CN(C)C + ClCl (chlorine)	reverse of the chlorination of a saturated carbon	33.0